Calculated effects of one substituent (gas phase, 298.15 K, ±0.5 kcal/mol):

Bond dissociation enthalpy:

{"substituent": "methylthio", "molecule": "CSCCCCC[N+](=O)[O-]", "product": "CSC[CH]CCC[N+](=O)[O-] + [H]", "bond_dissociation_enthalpy_kcal_per_mol": 97.4}
{"substituent": "amino", "molecule": "NCCCCC[N+](=O)[O-]", "product": "NC[CH]CCC[N+](=O)[O-] + [H]", "bond_dissociation_enthalpy_kcal_per_mol": 98.3}
{"substituent": "dimethylamino", "molecule": "CN(C)CCCCC[N+](=O)[O-]", "product": "CN(C)C[CH]CCC[N+](=O)[O-] + [H]", "bond_dissociation_enthalpy_kcal_per_mol": 98.4}
{"substituent": "formyl", "molecule": "O=CCCCCC[N+](=O)[O-]", "product": "O=CC[CH]CCC[N+](=O)[O-] + [H]", "bond_dissociation_enthalpy_kcal_per_mol": 98.5}
{"substituent": "H", "molecule": "CCCCC[N+](=O)[O-]", "product": "C[CH]CCC[N+](=O)[O-] + [H]", "bond_dissociation_enthalpy_kcal_per_mol": 98.6}
{"substituent": "methyl", "molecule": "CCCCCC[N+](=O)[O-]", "product": "CC[CH]CCC[N+](=O)[O-] + [H]", "bond_dissociation_enthalpy_kcal_per_mol": 98.7}
{"substituent": "phenyl", "molecule": "O=[N+]([O-])CCCCCc1ccccc1", "product": "O=[N+]([O-])CCC[CH]Cc1ccccc1 + [H]", "bond_dissociation_enthalpy_kcal_per_mol": 99.4}
{"substituent": "methoxy", "molecule": "COCCCCC[N+](=O)[O-]", "product": "COC[CH]CCC[N+](=O)[O-] + [H]", "bond_dissociation_enthalpy_kcal_per_mol": 99.5}
{"substituent": "acetyl", "molecule": "CC(=O)CCCCC[N+](=O)[O-]", "product": "CC(=O)C[CH]CCC[N+](=O)[O-] + [H]", "bond_dissociation_enthalpy_kcal_per_mol": 99.6}
{"substituent": "ethynyl", "molecule": "C#CCCCCC[N+](=O)[O-]", "product": "C#CC[CH]CCC[N+](=O)[O-] + [H]", "bond_dissociation_enthalpy_kcal_per_mol": 99.9}
{"substituent": "methoxycarbonyl", "molecule": "COC(=O)CCCCC[N+](=O)[O-]", "product": "COC(=O)C[CH]CCC[N+](=O)[O-] + [H]", "bond_dissociation_enthalpy_kcal_per_mol": 100.3}
{"substituent": "carboxy", "molecule": "O=C(O)CCCCC[N+](=O)[O-]", "product": "O=C(O)C[CH]CCC[N+](=O)[O-] + [H]", "bond_dissociation_enthalpy_kcal_per_mol": 100.5}

Deprotonation enthalpy:

{"substituent": "formyl", "molecule": "O=CCNS(=O)(=O)c1cccc(S)c1", "product": "O=C[CH-]NS(=O)(=O)c1cccc(S)c1", "deprotonation_enthalpy_kcal_per_mol": 334.8}
{"substituent": "nitro", "molecule": "O=[N+]([O-])CNS(=O)(=O)c1cccc(S)c1", "product": "O=[N+]([O-])[CH-]NS(=O)(=O)c1cccc(S)c1", "deprotonation_enthalpy_kcal_per_mol": 336.8}
{"substituent": "acetyl", "molecule": "CC(=O)CNS(=O)(=O)c1cccc(S)c1", "product": "CC(=O)[CH-]NS(=O)(=O)c1cccc(S)c1", "deprotonation_enthalpy_kcal_per_mol": 343.4}
{"substituent": "carboxy", "molecule": "O=C(O)CNS(=O)(=O)c1cccc(S)c1", "product": "O=C(O)[CH-]NS(=O)(=O)c1cccc(S)c1", "deprotonation_enthalpy_kcal_per_mol": 344.3}
{"substituent": "methoxycarbonyl", "molecule": "COC(=O)CNS(=O)(=O)c1cccc(S)c1", "product": "COC(=O)[CH-]NS(=O)(=O)c1cccc(S)c1", "deprotonation_enthalpy_kcal_per_mol": 346.5}
{"substituent": "cyano", "molecule": "N#CCNS(=O)(=O)c1cccc(S)c1", "product": "N#C[CH-]NS(=O)(=O)c1cccc(S)c1", "deprotonation_enthalpy_kcal_per_mol": 347.0}
{"substituent": "carbamoyl", "molecule": "NC(=O)CNS(=O)(=O)c1cccc(S)c1", "product": "NC(=O)[CH-]NS(=O)(=O)c1cccc(S)c1", "deprotonation_enthalpy_kcal_per_mol": 348.1}
{"substituent": "methylsulfonyl", "molecule": "CS(=O)(=O)CNS(=O)(=O)c1cccc(S)c1", "product": "CS(=O)(=O)[CH-]NS(=O)(=O)c1cccc(S)c1", "deprotonation_enthalpy_kcal_per_mol": 351.5}

{"substituent": "2-thienyl", "molecule": "O=CC(Cc1ccccc1)c1cccs1", "product": "O=C[C-](Cc1ccccc1)c1cccs1", "deprotonation_enthalpy_kcal_per_mol": 342.5}
{"substituent": "4-fluorophenyl", "molecule": "O=CC(Cc1ccccc1)c1ccc(F)cc1", "product": "O=C[C-](Cc1ccccc1)c1ccc(F)cc1", "deprotonation_enthalpy_kcal_per_mol": 342.7}
{"substituent": "vinyl", "molecule": "C=CC(C=O)Cc1ccccc1", "product": "C=C[C-](C=O)Cc1ccccc1", "deprotonation_enthalpy_kcal_per_mol": 344.5}
{"substituent": "cyanomethyl", "molecule": "N#CCC(C=O)Cc1ccccc1", "product": "N#CC[C-](C=O)Cc1ccccc1", "deprotonation_enthalpy_kcal_per_mol": 346.5}
{"substituent": "methoxymethyl", "molecule": "COCC(C=O)Cc1ccccc1", "product": "COC[C-](C=O)Cc1ccccc1", "deprotonation_enthalpy_kcal_per_mol": 353.5}
{"substituent": "tert-butyl", "molecule": "CC(C)(C)C(C=O)Cc1ccccc1", "product": "CC(C)(C)[C-](C=O)Cc1ccccc1", "deprotonation_enthalpy_kcal_per_mol": 357.0}
{"substituent": "H", "molecule": "O=CCCc1ccccc1", "product": "O=C[CH-]Cc1ccccc1", "deprotonation_enthalpy_kcal_per_mol": 358.5}